## Reaction enthalpies from bond strengths (computed, isolated molecules, 298.15 K, bond dissociation enthalpies in kJ/mol, machine-learned potential, ±3 kJ/mol)

O=C(CC(F)(F)F)Nc1cccc(CO)c1 + S (hydrogen sulfide) → OCc1cccc(S)c1 + NC(=O)CC(F)(F)F: ΔH 4.4 kJ/mol
  broken: C-N in O=C(CC(F)(F)F)Nc1cccc(CO)c1 467.0, S-H in S (hydrogen sulfide) 380.5
  formed: C-S in OCc1cccc(S)c1 367.0, N-H in NC(=O)CC(F)(F)F 476.1